**Calculated geometry (isolated molecules, Å, at the energy minimum)**

CNS(=O)(=O)[C@@H]1C[C@H](C)SCN1, C6H14N2O2S2:

26
CNS(=O)(=O)[C@@H]1C[C@H](C)SCN1
N -0.75 -1.10 -0.63
H 1.35 0.83 1.27
H 0.82 2.20 -2.97
O 2.29 1.12 -1.21
H -0.71 0.12 4.31
S -1.61 -1.32 1.98
H 0.31 -0.71 -3.16
C 0.68 -0.02 1.14
C 0.18 1.38 -3.27
C 0.14 -0.01 -0.29
C -1.94 -1.11 0.20
H 0.05 1.42 -4.35
H 0.79 0.87 3.74
H 0.64 -0.89 3.77
H -0.25 -1.97 -0.52
O 2.04 -1.36 -1.40
C 0.10 0.04 3.59
S 1.50 -0.04 -1.46
H -0.39 0.94 -0.47
C -0.44 0.06 2.17
H -2.48 -0.17 0.05
H -1.01 0.99 2.01
H -2.59 -1.93 -0.09
H -0.80 1.49 -2.80
H 1.25 -0.94 1.30
N 0.83 0.12 -2.93

Rotational constants (GHz): 1.361, 0.450, 0.399

CNS(=O)(=O)[C@@H]1CC[C@H](C#N)N1C#Cc1nc(Cl)n[nH]1, C10H11ClN6O2S:

31
CNS(=O)(=O)[C@@H]1CC[C@H](C#N)N1C#Cc1nc(Cl)n[nH]1
N -0.17 4.21 0.08
O -1.12 -2.59 1.29
C -0.44 3.04 -0.53
O -1.17 -3.28 -1.11
C -1.51 4.57 -1.45
N 0.95 -0.51 0.49
H -2.04 -0.40 0.35
H -3.11 -0.03 -1.82
N -1.29 3.24 -1.53
H 0.77 -1.43 -1.41
C 1.93 -0.77 1.54
H 2.95 -2.65 1.95
C 1.72 -2.70 0.13
N -0.86 5.22 -0.50
C 0.12 1.80 -0.15
H 0.42 4.39 0.87
H 2.91 -0.35 1.26
N 1.23 0.36 3.80
H 2.62 -2.59 -0.47
C 1.99 -2.30 1.58
C 1.53 -0.15 2.81
H 1.19 -2.67 2.23
H -2.15 -1.38 -2.45
C 0.69 -1.67 -0.35
C 0.54 0.71 0.16
S -0.99 -2.29 -0.10
C -2.15 -0.54 -1.76
H -1.37 0.17 -2.03
N -1.99 -1.06 -0.41
H 1.35 -3.71 0.03
Cl -2.56 5.37 -2.52

Rotational constants (GHz): 0.491, 0.151, 0.124